# Electron affinities of radicals (calculated, isolated molecules, 298.15 K, machine-learned potential, ±0.018 eV)

| radical | anion | electron affinity (eV) |
| --- | --- | --- |
| N[CH]C=O | N[CH-]C=O | 1.083 |
| [NH]CC=O | [NH-]CC=O | 1.344 |
| O=C(O)[C](CO)CO | O=C(O)[C-](CO)CO | 2.404 |
| [O]C(=O)C(CO)CO | O=C([O-])C(CO)CO | 4.056 |